Deprotonation enthalpies, calculated (gas phase, 298.15 K, from a machine-learned potential, ±2 kJ/mol)

**CC(=O)CCNC(=O)C(N)F**

ion formed: atom; deprotonation enthalpy (kJ/mol)
CC(=O)CC[N-]C(=O)C(N)F: N; 1454.2
[CH2-]C(=O)CCNC(=O)C(N)F: C; 1465.4
CC(=O)[CH-]CNC(=O)C(N)F: C; 1470.4
CC(=O)CCNC(=O)[C-](N)F: C; 1563.3

**COCN=CCC=O**

COCN=C[CH-]C=O: C; 1420.6

**C#CCc1cc(OC)n[nH]1**

C#CCc1cc(OC)n[n-]1: N; 1466.3
[C-]#CCc1cc(OC)n[nH]1: C; 1533.8